Geometry (computed, gas phase, Å, at the energy minimum):

**CSc1cc(B(O)O)on1, C4H6BNO3S**

16
C4H6BNO3S
H 0.2514 -2.3996 -2.0064
H 1.5905 3.6500 -0.2936
H -1.1336 -3.4603 -2.3067
B 0.8360 2.2411 0.7929
O -0.1533 0.3034 1.9848
N -0.6698 -0.9764 1.8136
H 0.6490 2.4737 2.7136
H 0.1659 -0.0156 -1.2332
C -0.8118 -2.5384 -1.8294
S -1.1563 -2.7539 -0.0758
H -1.3800 -1.7089 -2.2421
O 1.2332 2.7649 -0.3914
C 0.2272 0.8033 0.7868
O 0.9663 2.9493 1.9430
C -0.0250 -0.1159 -0.1811
C -0.5899 -1.2166 0.5249

Rotational constants (GHz): 2.870, 0.579, 0.483

**CC(=O)Nc1cc(NC(=O)c2ccc(CO)cc2)c(C(C)=O)[nH]1, C16H17N3O4**

40
C16H17N3O4
H -0.9969 3.3821 2.1482
N 0.2364 -4.1664 2.0264
H 1.4149 -6.8258 3.1069
O 1.0644 -0.5296 -2.5088
O -2.0008 7.3810 -0.5436
C -0.4805 1.2116 0.7816
H -0.1335 -3.9799 2.9408
H -0.2799 2.0981 -1.8753
H 2.5783 -3.2272 -2.4279
C -0.8715 5.2213 -0.7090
O -0.8134 0.9553 1.9269
H 1.9104 -2.4449 -3.8767
C -0.6040 2.5886 0.2097
C -1.0121 4.9286 0.6483
C 0.7437 -1.9507 -0.7008
H 1.1104 -4.0772 -0.4549
H -0.1381 -7.2901 2.4267
C -0.9871 6.6403 -1.2019
C -0.4691 2.8766 -1.1481
C -0.0562 -1.7671 1.4253
C 1.6782 -2.8107 -2.8817
C 0.3168 -3.0771 1.1660
C 0.4338 -6.4536 2.8197
H -0.5154 4.3962 -2.6567
H -1.2279 5.7297 1.3414
H -0.4658 -1.3683 2.3339
H -0.0676 -6.0509 3.6964
N 0.0355 0.2735 -0.0640
H -1.1390 6.6390 -2.2847
C -0.6080 4.1845 -1.5992
N 0.7917 -3.1930 -0.0890
C 1.1494 -1.6717 -2.0484
O 1.0688 -5.7449 0.6281
H 0.3443 0.5145 -0.9973
H -0.0622 7.1802 -1.0010
C 0.2172 -1.0611 0.2380
H 0.9391 -3.6098 -2.9498
C 0.6120 -5.4428 1.7198
H -2.8317 6.9173 -0.6669
C -0.8849 3.6247 1.1014

Rotational constants (GHz): 0.674, 0.093, 0.082

**CC(=O)c1ccccc1F, C8H7FO**

17
C8H7FO
C -0.2416 0.8516 -0.5344
F -1.4207 1.0744 -1.1406
C -2.3746 -1.3547 -0.2958
H 3.1689 0.3454 1.1433
C -0.0182 -0.3344 0.1578
H 0.4747 2.7463 -1.1909
H 1.4149 -1.4091 1.2964
H 2.6979 2.4375 -0.1068
C 0.7132 1.8494 -0.6394
C -1.0050 -1.4566 0.3151
C 2.2094 0.4912 0.6699
H -2.9232 -2.2590 -0.0539
O -0.6777 -2.4431 0.9428
C 1.2371 -0.4892 0.7589
H -2.3015 -1.2351 -1.3754
H -2.8994 -0.4803 0.0848
C 1.9457 1.6656 -0.0318

Rotational constants (GHz): 2.249, 1.206, 0.789

**CO[C@@H]1CCN[C@@H]2S[C@@H](C)SC[C@@]2(C)C1, C11H21NOS2**

36
C11H21NOS2
C -2.8475 2.4967 1.0894
H 4.3609 -2.6072 0.9345
C -0.0403 -0.4992 1.6731
H -2.8409 1.6032 1.7216
C -0.5971 -2.2323 -0.0864
H 4.4143 -0.9367 1.5075
H 1.8775 -2.6283 1.3611
H -1.5392 -2.5058 0.3917
C -1.5850 0.0175 -0.2185
H -0.5607 -1.2540 2.2637
H 1.2527 -0.4830 -2.6627
C -1.4298 1.5110 -0.5175
O -2.6561 2.1895 -0.2705
C -0.3085 -0.7550 0.1717
C 3.8795 -1.8814 1.5894
N 0.5208 -0.1052 -2.0770
C 0.2653 1.2885 -2.4378
H -1.1784 2.8423 -2.1608
H -2.0730 3.1819 1.4487
H -0.6538 1.9582 0.1209
H -0.4371 0.4753 1.9640
H -3.8179 2.9765 1.1775
H 3.9428 -2.2406 2.6158
H -0.6906 -2.4051 -1.1581
H 0.3174 1.3689 -3.5231
H -2.0257 -0.4526 -1.0983
C 2.4247 -1.7026 1.1889
C -1.1057 1.7684 -1.9822
H -1.8807 1.2823 -2.5774
H 0.1799 -2.8898 0.2963
C 0.8714 -0.2455 -0.6693
S 1.6943 -0.4082 2.2031
H 1.0393 1.9492 -2.0223
H 1.1747 0.7268 -0.2660
H -2.3039 -0.1074 0.5953
S 2.3564 -1.2964 -0.5864

Rotational constants (GHz): 0.813, 0.341, 0.286

**CO[C@@H]1CCN[C@@H]2S[C@@H](C)SC[C@]2(C)C1, C11H21NOS2**

36
C11H21NOS2
C 2.1576 -1.3827 -0.5177
S -3.1008 -0.8242 0.8842
H -3.0600 -2.0829 3.5005
H 1.9565 -0.5338 -2.4960
H 0.7983 3.5608 -1.3428
H -0.1487 0.1923 -2.0225
H 1.0843 -0.1168 1.2496
H -1.3523 1.2747 1.9418
C 0.2449 -0.6566 0.8057
H 0.0561 2.0801 1.2403
H 2.4685 3.5288 -0.7407
C -0.6429 0.3877 0.0901
H 1.8990 1.3841 -0.1369
C -1.9702 -0.2224 -0.3842
C -0.8875 1.5811 1.0085
H 3.3804 -0.0032 -1.6176
H -2.1538 -3.5643 3.1612
H 0.1910 -1.8776 -0.8408
C 0.0653 0.8734 -1.1943
S -0.5189 -1.3709 2.3067
C 1.8357 3.3439 -1.6144
H 2.5690 -2.2890 -0.9628
H -1.7781 -1.0404 -1.0843
H -1.7415 -2.7891 0.8303
H -2.5291 0.5362 -0.9354
C -2.0232 -2.0794 1.6110
H -0.3865 1.8286 -1.4686
O 1.9991 2.0254 -2.0829
H -1.5404 2.3050 0.5178
C 1.5865 1.0487 -1.1359
H 2.7500 -1.1837 0.3776
C -2.7792 -2.7894 2.7207
N 0.8029 -1.6755 -0.0619
H 2.1328 4.0099 -2.4194
C 2.3184 -0.2308 -1.5098
H -3.6834 -3.2481 2.3230

Rotational constants (GHz): 0.947, 0.306, 0.267

**CO[C@@H]1CCN[C@@H]2S[C@H](C)SC[C@@]2(C)C1, C11H21NOS2**

36
C11H21NOS2
H 1.3324 -0.7722 -1.1102
H 2.9528 0.0698 0.9129
H -2.2296 0.4152 -0.8418
H -1.2244 -0.3496 -2.0505
H -0.5005 -1.9399 -0.0267
H 4.2280 1.8336 2.1215
H -3.2119 -0.8273 0.7850
H -0.8823 1.3252 2.5205
N -1.0656 0.7506 1.7088
C -1.5777 -0.5452 2.1537
C -1.3058 -0.1481 -0.9799
H 0.3634 2.8615 -0.8664
C 0.1522 0.6068 0.9210
H -1.2886 2.5341 -0.3185
H -0.6648 -3.6521 -1.5376
C -1.4753 -1.4795 -0.2421
C -1.4374 -3.0388 -2.0122
C -0.4821 2.1860 -0.9633
C -0.1161 0.7560 -0.5854
H -0.8319 2.2130 -1.9972
C 2.8300 1.1218 0.6476
H 0.9196 0.3197 -2.4292
S 1.4046 1.7555 1.5671
H 3.9207 2.9725 0.8020
O -2.2240 -2.3848 -1.0452
C -2.2728 -1.3201 1.0442
H -0.7702 -1.1606 2.5770
C 4.0579 1.9210 1.0496
H 0.5810 -0.3917 1.0869
C 1.1191 0.2717 -1.3574
H -2.1002 -3.6801 -2.5859
H -0.9508 -2.3360 -2.6954
S 2.6296 1.2414 -1.1422
H -2.2979 -0.3638 2.9510
H 4.9352 1.5505 0.5217
H -2.5162 -2.3162 1.4166

Rotational constants (GHz): 0.800, 0.334, 0.279